**Bonds broken and formed (computed, isolated molecules, 298.15 K, bond dissociation enthalpies in kJ/mol, machine-learned potential, ±1.9 kJ/mol)**

CC(C#N)C=O + methane, C → acetonitrile, CC#N + propanal, CCC=O; broken C-C in CC(C#N)C=O 446.6, C-H in methane, C 438.0; formed C-C in acetonitrile, CC#N 511.7, C-H in propanal, CCC=O 377.3; ΔH 884.6 - 889.0 = -4.4 kJ/mol

COC(CF)OC + methane, C → ethane, CC + COC(O)CF; broken C-O in COC(CF)OC 349.5, C-H in methane, C 438.0; formed C-C in ethane, CC 376.5, O-H in COC(O)CF 449.7; ΔH 787.5 - 826.2 = -38.7 kJ/mol